Geometry and vibrations (calculated, isolated molecules, Å, at the energy minimum)

CC(=O)N[C@H]1C[C@H](CN)CCC1=O, C9H16N2O2:

Frequencies (harmonic, cm-1): 46, 60, 74, 92, 98, 135, 177, 221, 262, 285, 312, 335, 372, 384, 420, 471, 501, 511, 567, 599, 648, 663, 718, 787, 821, 848, 886, 916, 956, 967, 993, 1003, 1022, 1057, 1063, 1089, 1101, 1128, 1137, 1163, 1191, 1212, 1238, 1264, 1273, 1303, 1331, 1349, 1351, 1362, 1378, 1389, 1400, 1419, 1436, 1479, 1481, 1492, 1497, 1512, 1522, 1544, 1680, 1722, 1771, 2970, 3032, 3036, 3041, 3046, 3054, 3059, 3071, 3083, 3120, 3122, 3142, 3154, 3483, 3581, 3618
Zero-point energy: 158.8 kcal/mol
Entropy at 298.15 K (vibrations below 60 cm^-1 counted as 60): 481.8 J/(mol K)
Rotational constants (GHz): 1.052, 0.639, 0.433

29
CC(=O)N[C@H]1C[C@H](CN)CCC1=O C9H16N2O2
H -2.657 3.886 -0.222
C 1.451 -1.215 0.400
C -0.520 -2.364 -0.774
C -1.273 2.367 0.296
H -1.103 -3.281 -0.817
H -2.545 0.768 0.624
C -1.406 -1.256 -0.265
H -0.244 0.378 -0.970
H 3.377 0.934 -1.273
C 0.738 -2.535 0.096
H 1.418 -3.234 -0.394
N -1.602 1.059 0.424
N 2.737 0.662 -0.540
C -2.338 3.362 0.677
O -2.587 -1.392 -0.024
H -0.230 -2.100 -1.794
C 0.448 -0.218 0.973
H 0.928 0.725 1.222
H 1.517 -0.666 -1.698
H 2.007 1.366 -0.519
H -3.201 2.895 1.146
O -0.171 2.714 -0.109
H -1.904 4.092 1.354
H 3.006 -1.331 -1.060
H 0.440 -2.994 1.041
H 2.210 -1.397 1.164
C -0.686 0.049 -0.025
C 2.181 -0.658 -0.823
H 0.011 -0.618 1.892

C[S@](=O)C[C@H](C=O)N=O, C4H7NO3S:

Frequencies (harmonic, cm-1): 41, 58, 96, 172, 181, 212, 220, 254, 332, 345, 393, 476, 567, 661, 701, 724, 790, 852, 920, 951, 980, 1019, 1096, 1146, 1190, 1200, 1282, 1336, 1342, 1406, 1442, 1451, 1471, 1614, 1780, 2920, 2983, 3052, 3072, 3138, 3159, 3165
Zero-point energy: 71.7 kcal/mol
Entropy at 298.15 K (vibrations below 60 cm^-1 counted as 60): 419.4 J/(mol K)
Rotational constants (GHz): 1.801, 1.141, 0.799

16
C[S@](=O)C[C@H](C=O)N=O C4H7NO3S
S 0.638 1.094 1.346
C -0.523 -0.015 2.144
H -0.696 0.925 -0.909
H 1.259 -0.974 0.283
O 1.533 0.845 -2.624
C 1.068 0.036 -0.075
C -0.870 -1.161 -1.223
O -0.171 2.206 0.779
O -0.880 -2.034 -0.391
N 0.424 0.399 -2.529
H 1.981 0.468 -0.485
H -0.900 0.517 3.013
C -0.015 0.078 -1.118
H -1.337 -0.250 1.463
H -1.504 -1.210 -2.122
H -0.006 -0.923 2.448

C[S@](=O)C[C@@H](C=O)N=O, C4H7NO3S:

Frequencies (harmonic, cm-1): 46, 63, 99, 167, 182, 209, 239, 253, 332, 352, 398, 480, 570, 661, 700, 719, 795, 865, 924, 951, 976, 1017, 1098, 1120, 1183, 1236, 1253, 1336, 1341, 1407, 1440, 1450, 1475, 1601, 1788, 2934, 2983, 3050, 3074, 3137, 3158, 3160
Zero-point energy: 71.8 kcal/mol
Entropy at 298.15 K (vibrations below 60 cm^-1 counted as 60): 418.1 J/(mol K)
Rotational constants (GHz): 1.867, 1.110, 0.798

16
C[S@](=O)C[C@@H](C=O)N=O C4H7NO3S
C 0.898 -1.385 1.606
H 0.851 0.294 -1.068
O 0.284 1.702 1.389
O 0.837 -1.935 -0.959
H -1.347 0.095 0.925
H 1.477 -2.271 1.855
C -0.055 0.787 -0.671
H 0.257 -1.104 2.439
H 1.567 -0.571 1.336
C -0.961 -0.237 -0.038
H -0.078 2.374 -2.219
S -0.106 -1.827 0.186
H -1.789 -0.444 -0.714
O -1.670 1.155 -2.412
C -0.655 1.504 -1.870
N 0.490 1.863 0.215

CS(=O)(=O)c1cccc(C(=O)NCC(N)=O)c1, C10H12N2O4S:

Frequencies (harmonic, cm-1): 19, 31, 40, 50, 69, 100, 115, 147, 176, 194, 212, 234, 260, 274, 299, 317, 328, 391, 425, 452, 463, 499, 523, 544, 555, 572, 626, 638, 666, 696, 746, 758, 794, 836, 853, 934, 942, 967, 975, 979, 1014, 1017, 1021, 1087, 1104, 1115, 1138, 1182, 1185, 1213, 1252, 1268, 1311, 1329, 1344, 1352, 1381, 1437, 1448, 1460, 1462, 1502, 1510, 1551, 1624, 1635, 1646, 1726, 1772, 3040, 3059, 3074, 3165, 3175, 3195, 3196, 3210, 3217, 3594, 3612, 3750
Zero-point energy: 138.8 kcal/mol
Entropy at 298.15 K (vibrations below 60 cm^-1 counted as 60): 559.2 J/(mol K)
Rotational constants (GHz): 0.683, 0.218, 0.174

29
CS(=O)(=O)c1cccc(C(=O)NCC(N)=O)c1 C10H12N2O4S
H -0.319 -1.073 -0.331
H 3.477 -2.623 0.468
C 0.800 -1.760 1.350
H 1.222 -0.136 4.280
O -0.680 1.489 -3.301
C 0.145 0.617 2.586
H -2.974 2.322 -1.342
H -1.610 3.392 -1.068
O -1.647 2.328 1.268
C -0.283 0.380 1.280
H 2.559 -2.107 -0.986
O 0.226 -3.536 -0.453
H -1.932 3.127 -4.719
C -1.507 2.293 -2.914
H -0.140 1.550 3.052
N -1.211 1.372 -0.726
H -0.604 0.791 -1.283
C 1.236 -1.528 2.649
S 1.215 -3.281 0.553
H 1.804 -2.289 3.165
C 0.901 -0.328 3.266
N -2.145 3.152 -3.739
C -1.104 1.445 0.620
C 0.040 -0.823 0.658
O 1.497 -4.252 1.569
H 3.028 -3.819 -0.782
C -1.891 2.408 -1.450
C 2.732 -2.906 -0.270
H -2.835 3.795 -3.400